## Conformers (computed, gas phase, atoms numbered as in the SMILES, hydrogens last, machine-learned potential, ±0.1 kcal/mol)

### CCC/N=C(/Cc1cccs1)OC

conformer: shape, ΔE (kcal/mol)
- 1: C1-C2-C3-N4 64°; C2-C3-N4-C5 -170°; N4-C5-C6-C7 -103°; C5-C6-C7-C8 31°; N4-C5-O12-C13 -177°, 0.00
- 2: C1-C2-C3-N4 -63°; C2-C3-N4-C5 -179°; N4-C5-C6-C7 -104°; C5-C6-C7-C8 31°; N4-C5-O12-C13 -174°, 0.12
- 3: C1-C2-C3-N4 64°; C2-C3-N4-C5 -173°; N4-C5-C6-C7 -101°; C5-C6-C7-C8 -141°; N4-C5-O12-C13 -179°, 0.15
- 4: C1-C2-C3-N4 -177°; C2-C3-N4-C5 -85°; N4-C5-C6-C7 -106°; C5-C6-C7-C8 31°; N4-C5-O12-C13 -170°, 0.26
- 5: C1-C2-C3-N4 -64°; C2-C3-N4-C5 178°; N4-C5-C6-C7 -104°; C5-C6-C7-C8 -140°; N4-C5-O12-C13 -176°, 0.30

### CCC/N=C(\Cc1cccs1)OC

- 1: C1-C2-C3-N4 64°; C2-C3-N4-C5 -126°; N4-C5-C6-C7 82°; C5-C6-C7-C8 -125°; N4-C5-O12-C13 -3°, 0.00
- 2: C1-C2-C3-N4 179°; C2-C3-N4-C5 -104°; N4-C5-C6-C7 74°; C5-C6-C7-C8 -119°; N4-C5-O12-C13 -3°, 0.27
- 3: C1-C2-C3-N4 -62°; C2-C3-N4-C5 -106°; N4-C5-C6-C7 78°; C5-C6-C7-C8 -120°; N4-C5-O12-C13 -3°, 0.77
- 4: C1-C2-C3-N4 -66°; C2-C3-N4-C5 161°; N4-C5-C6-C7 79°; C5-C6-C7-C8 -119°; N4-C5-O12-C13 -3°, 1.02
- 5: C1-C2-C3-N4 -177°; C2-C3-N4-C5 -96°; N4-C5-C6-C7 -91°; C5-C6-C7-C8 120°; N4-C5-O12-C13 3°, 1.10

### C=Cc1cccc(C(=O)OC)c1

- 1: C1-C2-C3-C4 -179°; C6-C7-C8-O9 -178°; C7-C8-O10-C11 -180°, 0.00
- 2: C1-C2-C3-C4 3°; C6-C7-C8-O9 180°; C7-C8-O10-C11 -180°, 0.03
- 3: C1-C2-C3-C4 172°; C6-C7-C8-O9 -2°; C7-C8-O10-C11 -179°, 0.07
- 4: C1-C2-C3-C4 -6°; C6-C7-C8-O9 0°; C7-C8-O10-C11 -180°, 0.09